Computed reaction enthalpies from bond strengths (gas phase, 298.15 K, bond dissociation enthalpies in kcal/mol, from a machine-learned potential, ±0.5 kcal/mol)

CCCOCSC + bromine, BrBr -> bromoethane, CCBr + CSCOCBr
Broken: C-C in CCCOCSC 87.2, Br-Br in bromine, BrBr 46.0
Formed: C-Br in bromoethane, CCBr 70.9, C-Br in CSCOCBr 69.9
ΔH = 133.2 - 140.8 = -7.6 kcal/mol